**Reaction enthalpies from bond strengths (calculated, gas phase, 298.15 K, bond dissociation enthalpies in kcal/mol, ±0.6 kcal/mol)**

CC(C)c1cccc(CC(F)(F)F)c1 + O → Oc1cccc(CC(F)(F)F)c1 + CCC; broken C-C in CC(C)c1cccc(CC(F)(F)F)c1 101.2, O-H in O 118.6; formed C-O in Oc1cccc(CC(F)(F)F)c1 111.6, C-H in CCC 98.4; ΔH 219.8 - 210.0 = 9.8 kcal/mol

CCNc1cccc(C(C)C)c1 + N → CC(C)c1cccc(NCN)c1 + C; broken C-C in CCNc1cccc(C(C)C)c1 81.2, N-H in N 107.2; formed C-N in CC(C)c1cccc(NCN)c1 80.1, C-H in C 104.7; ΔH 188.4 - 184.8 = 3.6 kcal/mol